Computed positions (Å), relaxed molecules. Atoms in no particular order

atom x y z
C1 -1.131 -0.528 0.990
H2 1.845 -2.093 0.756
H3 -1.104 3.026 -2.254
H4 1.003 0.577 -1.645
H5 0.488 3.758 -2.331
H6 0.931 1.316 1.343
C7 0.781 1.180 -0.756
N8 0.251 2.327 -0.844
H9 0.340 -4.017 1.148
H10 -2.962 -1.591 1.342
C11 0.783 -1.933 0.879
N12 -1.382 -2.904 1.265
C13 0.248 -0.651 0.824
C14 1.102 0.565 0.574
C15 -0.038 2.818 -2.179
H16 0.246 2.114 -2.968
H17 -1.603 0.445 0.949
H18 2.154 0.276 0.598
C19 -0.063 -3.014 1.100
C20 -1.890 -1.668 1.207

Bonds of each atom but hydrogen, with their lengths:
C1: C13 1.394, H17 1.082, C20 1.387
C7: H4 1.097, N8 1.267, C14 1.500
N8: C7 1.267, C15 1.451
C11: H2 1.081, C13 1.390, C19 1.390
N12: C19 1.334, C20 1.338
C13: C1 1.394, C11 1.390, C14 1.507
C14: H6 1.088, C7 1.500, C13 1.507, H18 1.091
C15: H3 1.089, H5 1.088, N8 1.451, H16 1.095
C19: H9 1.082, C11 1.390, N12 1.334
C20: C1 1.387, H10 1.083, N12 1.338

Double bond: C7=N8
Aromatic bonds: C1:C13, C1:C20, C11:C13, C11:C19, N12:C19, N12:C20

SMILES: C/N=C/Cc1ccncc1

Atoms in the order of the SMILES: C15, N8, C7, C14, C13, C11, C19, N12, C20, C1

atom x y z
O1 1.723 -1.342 -0.183
H2 0.828 -0.914 3.229
H3 -0.349 -1.328 -3.302
S4 1.762 -0.521 1.063
H5 1.603 2.157 2.219
C6 -1.255 -0.727 -3.299
N7 -0.391 0.040 -1.166
H8 0.261 -0.735 -1.203
C9 0.594 1.768 2.075
O10 -2.016 1.252 -2.188
H11 0.270 1.336 3.023
C12 0.546 0.771 0.955
C13 0.939 -1.505 2.323
H14 -0.065 2.605 1.851
C15 -1.269 0.293 -2.192
C16 -0.287 0.896 -0.090
H17 -0.027 -1.819 1.935
H18 1.577 -2.365 2.515
H19 -0.964 1.739 -0.145
H20 -1.364 -0.211 -4.248
H21 -2.114 -1.385 -3.173

Bonds of each atom but hydrogen, with their lengths:
O1: S4 1.493
S4: O1 1.493, C12 1.778, C13 1.798
C6: H3 1.087, C15 1.505, H20 1.086, H21 1.089
N7: H8 1.013, C15 1.374, C16 1.379
C9: H5 1.091, H11 1.091, C12 1.500, H14 1.089
O10: C15 1.216
C12: S4 1.778, C9 1.500, C16 1.342
C13: H2 1.087, S4 1.798, H17 1.087, H18 1.088
C15: C6 1.505, N7 1.374, O10 1.216
C16: N7 1.379, C12 1.342, H19 1.083

Double bonds: O1=S4, O10=C15, C12=C16

SMILES: CC(=O)N/C=C(/C)[S@@](C)=O

Atoms in the order of the SMILES: C6, C15, O10, N7, C16, C12, C9, S4, C13, O1

atom x y z
H1 -2.102 0.646 -0.352
C2 2.240 1.753 3.441
H3 -3.152 -1.284 -4.024
H4 3.062 2.133 2.830
C5 1.376 0.565 1.608
C6 -2.425 -1.078 -3.253
H7 0.785 -1.786 -2.378
C8 -1.822 0.009 -1.178
C9 0.127 0.492 0.749
O10 1.105 1.475 2.636
H11 2.216 0.902 0.990
C12 -0.549 -0.543 -1.266
O13 0.439 -0.335 -0.345
C14 -0.209 -1.365 -2.340
H15 -3.742 0.166 -2.107
H16 2.569 0.862 3.978
C17 1.729 -0.769 2.145
C18 -1.145 -1.627 -3.327
H19 -0.700 0.086 1.336
C20 -2.753 -0.266 -2.179
H21 -0.876 -2.265 -4.156
H22 -0.123 1.505 0.428
N23 2.013 -1.789 2.610
H24 1.935 2.514 4.152

Bonds of each atom but hydrogen, with their lengths:
C2: H4 1.092, O10 1.419, H16 1.091, H24 1.085
C5: C9 1.518, O10 1.399, H11 1.096, C17 1.481
C6: H3 1.080, C18 1.395, C20 1.386
C8: H1 1.080, C12 1.390, C20 1.394
C9: C5 1.518, O13 1.406, H19 1.092, H22 1.092
O10: C2 1.419, C5 1.399
C12: C8 1.390, O13 1.367, C14 1.395
O13: C9 1.406, C12 1.367
C14: H7 1.080, C12 1.395, C18 1.385
C17: C5 1.481, N23 1.156
C18: C6 1.395, C14 1.385, H21 1.080
C20: C6 1.386, C8 1.394, H15 1.082
N23: C17 1.156

Triple bond: C17#N23
Aromatic bonds: C6:C18, C6:C20, C8:C12, C8:C20, C12:C14, C14:C18

SMILES: CO[C@@H](C#N)COc1ccccc1

Atoms in the order of the SMILES: C2, O10, C5, C17, N23, C9, O13, C12, C14, C18, C6, C20, C8

atom x y z
O1 -2.400 -0.258 -1.718
C2 1.183 0.311 0.909
H3 0.766 1.495 -0.827
H4 -1.144 -1.624 -0.142
H5 2.119 0.356 -1.078
C6 1.158 0.500 -0.596
C7 -0.788 -0.597 -0.133
H8 -1.685 -0.064 -2.341
Cl9 2.294 -1.021 1.351
C10 -0.266 -0.067 1.205
H11 -0.836 0.822 1.475
H12 -0.352 -0.797 2.003
O13 -1.841 0.266 -0.494
O14 0.268 -0.510 -1.060
H15 1.524 1.188 1.448

Bonds of each atom but hydrogen, with their lengths:
O1: H8 0.968, O13 1.444
C2: C6 1.517, Cl9 1.790, C10 1.526, H15 1.084
C6: C2 1.517, H3 1.094, H5 1.085, O14 1.424
C7: H4 1.087, C10 1.531, O13 1.409, O14 1.408
Cl9: C2 1.790
C10: C2 1.526, C7 1.531, H11 1.090, H12 1.085
O13: O1 1.444, C7 1.409
O14: C6 1.424, C7 1.408

SMILES: OO[C@@H]1C[C@@H](Cl)CO1

Atoms in the order of the SMILES: O1, O13, C7, C10, C2, Cl9, C6, O14

atom x y z
H1 3.030 1.822 2.416
O2 -0.138 0.362 0.657
O3 -0.894 0.327 -1.697
H4 -1.615 -2.086 -1.759
P5 0.052 -0.428 -0.698
O6 -0.248 -1.859 -0.588
O7 2.614 0.106 1.228
O8 1.460 -0.033 -1.232
O9 -2.553 0.466 -3.524
H10 1.978 -0.317 3.203
C11 2.244 1.370 1.827
O12 -3.384 0.290 -1.118
O13 -2.235 -1.664 -2.391
P14 -2.399 -0.146 -2.089
H15 2.095 -0.010 -0.487
C16 1.631 0.126 2.276
C17 0.232 -0.259 1.888
H18 -0.468 0.093 2.642
H19 0.141 -1.341 1.796
H20 1.680 2.021 1.173
H21 -3.222 1.156 -3.524

Bonds of each atom but hydrogen, with their lengths:
O2: P5 1.580, C17 1.428
O3: P5 1.569, P14 1.626
P5: O2 1.580, O3 1.569, O6 1.466, O8 1.557
O6: P5 1.466
O7: C11 1.447, C16 1.437
O8: P5 1.557, H15 0.979
O9: P14 1.568, H21 0.961
C11: H1 1.081, O7 1.447, C16 1.458, H20 1.081
O12: P14 1.450
O13: H4 0.981, P14 1.556
P14: O3 1.626, O9 1.568, O12 1.450, O13 1.556
C16: O7 1.437, H10 1.084, C11 1.458, C17 1.502
C17: O2 1.428, C16 1.502, H18 1.087, H19 1.090

Double bonds: P5=O6, O12=P14

SMILES: O=P(O)(O)O[P@@](=O)(O)OC[C@@H]1CO1

Atoms in the order of the SMILES: O12, P14, O9, O13, O3, P5, O6, O8, O2, C17, C16, C11, O7

atom x y z
N1 -1.193 0.505 -0.856
H2 1.215 -1.866 -1.200
C3 0.067 1.388 1.021
C4 0.244 -0.993 0.374
H5 0.940 0.664 -0.777
C6 0.071 0.428 -0.145
N7 0.309 -1.919 -0.755
H8 1.124 -1.037 1.026
H9 -0.821 1.254 1.632
H10 -1.219 -0.237 -1.544
H11 0.968 1.306 1.622
H12 -1.278 1.389 -1.338
H13 0.189 -2.872 -0.443
Br14 0.018 3.239 0.412
H15 -0.634 -1.247 0.971

Bonds of each atom but hydrogen, with their lengths:
N1: C6 1.452, H10 1.012, H12 1.010
C3: C6 1.510, H9 1.086, H11 1.086, Br14 1.949
C4: C6 1.523, N7 1.462, H8 1.096, H15 1.092
C6: N1 1.452, C3 1.510, C4 1.523, H5 1.100
N7: H2 1.011, C4 1.462, H13 1.010
Br14: C3 1.949

SMILES: NC[C@@H](N)CBr

Atoms in the order of the SMILES: N7, C4, C6, N1, C3, Br14